Conformers (calculated, isolated molecules, atoms numbered as in the SMILES, hydrogens last, machine-learned potential, ±0.1 kcal/mol)

CS[C@H]1C[C@H](N)C[C@H]1Cl

conformer,shape,ΔE (kcal/mol)
1,C1-S2-C3-C4 -177°; C4-C5-N6-H17 69°,0.00
2,C1-S2-C3-C4 160°; C4-C5-N6-H17 177°,0.71
3,C1-S2-C3-C4 168°; C4-C5-N6-H17 66°,0.81
4,C1-S2-C3-C4 -179°; C4-C5-N6-H17 177°,0.90
5,C1-S2-C3-C4 74°; C4-C5-N6-H17 -53°,1.17

CS[C@H]1C[C@@H](N)C[C@H]1Cl

conformer,shape,ΔE (kcal/mol)
1,C1-S2-C3-C4 -178°; C4-C5-N6-H17 -61°,0.00
2,C1-S2-C3-C4 74°; C4-C5-N6-H17 64°,0.44
3,C1-S2-C3-C4 75°; C4-C5-N6-H17 -62°,0.57
4,C1-S2-C3-C4 -37°; C4-C5-N6-H17 66°,0.77
5,C1-S2-C3-C4 -37°; C4-C5-N6-H17 -60°,0.97